Geometry of C[C@H](OC(=O)c1ccc(C(F)F)cc1)c1ccccc1C=O, C17H14F2O3 (computed, isolated molecules, Å, at the energy minimum):

Rotational constants (GHz): 0.718, 0.110, 0.106

36
C[C@H](OC(=O)c1ccc(C(F)F)cc1)c1ccccc1C=O C17H14F2O3
C -0.28 1.56 3.90
H 0.74 1.30 -5.39
C -0.95 0.01 -2.18
C -1.09 1.21 -4.27
H 2.18 -0.73 -1.31
C 0.25 0.94 -4.49
O 0.55 -0.94 -0.07
H -2.60 1.27 5.71
C 0.39 -0.27 -2.39
C 0.80 0.22 0.56
H -0.75 -1.66 1.81
H -2.74 0.95 -2.92
H 0.09 -2.92 -1.71
C -1.70 0.66 5.74
O 1.47 1.11 0.10
C -1.69 0.74 -3.11
H 1.59 -2.75 -2.64
H -0.14 2.45 4.49
C 1.16 -1.08 -1.37
C 0.14 0.29 1.89
H 1.66 -3.12 -0.91
F -0.85 1.24 6.62
F -2.05 -0.55 6.25
C -1.22 -0.65 3.65
C 0.99 0.19 -3.58
H 2.74 0.51 -4.83
H 0.91 2.25 2.24
C -0.63 -0.76 2.39
C -1.04 0.51 4.40
H -1.81 -1.46 4.04
O 3.17 -0.80 -3.37
H -1.66 1.79 -4.99
C 1.12 -2.56 -1.68
H -1.43 -0.33 -1.28
C 0.31 1.45 2.65
C 2.40 -0.05 -3.94